## Computed proton affinities of Oc1cocc1-c1ccccc1 (isolated molecules, 298.15 K, from a machine-learned potential, ±0.5 kcal/mol)

{"ion_formed": "[OH2+]c1cocc1-c1ccccc1", "atom": "O", "proton_affinity_kcal_per_mol": 178.8}